## Conformers, computed (gas phase, atoms numbered as in the SMILES, hydrogens last, ±0.4 kJ/mol)

### CC(C)[C@H]1[C@@H]2[C@@H](OC(F)(F)F)[C@H]12

conformer,shape,ΔE (kJ/mol)
1,C1-C2-C4-C5 83°; C5-C6-O7-C8 -92°; C6-O7-C8-F9 -61°,0.0
2,C1-C2-C4-C5 -37°; C5-C6-O7-C8 -89°; C6-O7-C8-F9 -178°,3.8
3,C1-C2-C4-C5 -158°; C5-C6-O7-C8 -90°; C6-O7-C8-F9 -60°,3.8

### O=C(CCCO)/N=C\c1ccc([N+](=O)[O-])cc1

conformer,shape,ΔE (kJ/mol)
1,O1-C2-C3-C4 0°; C2-C3-C4-C5 -82°; C3-C4-C5-O6 53°; C4-C5-O6-H24 39°; O1-C2-N7-C8 90°; hydrogen bond O6-H···O1 2.09 Å,0.0
2,O1-C2-C3-C4 75°; C2-C3-C4-C5 -71°; C3-C4-C5-O6 71°; C4-C5-O6-H24 -68°; O1-C2-N7-C8 -89°; hydrogen bond O6-H···O1 1.93 Å,7.6
3,O1-C2-C3-C4 -5°; C2-C3-C4-C5 -179°; C3-C4-C5-O6 60°; C4-C5-O6-H24 177°; O1-C2-N7-C8 97°,11.8

### C1CC[C@H]2NSC[C@@H]2C1

conformer,shape,ΔE (kJ/mol)
1,N5 on C4 equatorial; C7 on C8 equatorial,0.0
2,N5 on C4 equatorial; C7 on C8 equatorial,15.3
3,differs in other angles,24.9